**Computed geometry (isolated molecules, Å, at the energy minimum)**

23
C10H11NO
C 1.3734 -1.4433 -1.3724
H -0.3742 -1.1393 0.7835
O -1.8711 -0.1127 2.4232
C 0.2941 2.1437 -0.9850
C -2.2556 2.2362 2.2742
C 1.8365 -2.5065 -0.4043
N -0.5223 2.1361 0.0688
C -1.6460 0.9325 1.8477
C -0.7259 0.9521 0.6586
H 1.9972 -1.2853 -2.2406
C 0.9236 1.0086 -1.4803
H -1.4725 2.9601 2.4922
H -2.8778 2.0660 3.1467
H 0.4533 3.1042 -1.4577
H -2.8425 2.6552 1.4584
C -0.1427 -0.2360 0.2367
H 1.5746 1.0867 -2.3404
H 1.6454 -2.3245 0.6428
C 0.7111 -0.2240 -0.8645
H -0.3170 -2.7792 -0.8500
C 0.6675 -2.7760 -1.2933
H 0.8006 -3.4543 -2.1216
H 2.7703 -3.0006 -0.6227

Structure: CC(=O)c1cc(C2CC2)ccn1

31
C9H13BrF3N3OS
H 1.2580 -3.1856 -0.8916
C 1.4313 1.2704 1.1894
H 1.3354 -1.3406 -1.8012
Br -2.8752 1.4306 -1.2922
H -0.4589 0.1554 -2.7256
H 2.3724 0.8684 1.5627
C 1.5938 -1.9601 0.7124
C -1.3794 -1.4903 -1.8293
H 1.4987 0.3427 -1.3721
H 1.6177 1.7260 0.2157
C -0.6976 2.8289 1.5819
H -0.5424 3.2664 0.5876
H 0.3554 -0.3246 2.0962
N 0.8688 -0.9100 0.1875
O 1.9169 -2.0069 1.8834
F -1.9264 -1.8975 -0.6840
F -0.6283 -2.5173 -2.2808
C 0.8858 -0.5500 -1.2142
H -1.6493 -0.3072 0.8860
C 0.4191 0.1269 1.1099
C -0.5269 -0.2296 -1.7066
H 2.3180 -3.7516 0.2865
F -2.3648 -1.3325 -2.7107
N 1.9417 -2.9502 -0.1912
S 0.9142 2.5579 2.3417
H -1.2072 3.5679 2.1959
C -1.0682 0.8777 -0.7980
C -1.0068 0.5515 0.7065
N -1.4758 1.6087 1.5830
H -2.4465 1.8105 1.3817
H -0.4735 1.7643 -1.0105

Structure: NC(=O)N1C[C@@H](C(F)(F)F)[C@@H](Br)[C@@H]2NCSC[C@@H]21

31
C9H13BrF3N3OS
H -2.9446 -1.6107 1.5707
H -4.2150 -1.1794 0.5488
N -1.0923 -0.6310 0.1126
F 0.5319 1.2483 3.5913
H -0.6147 0.5598 -1.5753
C -0.1004 1.2289 1.2967
H -1.5161 -0.1724 2.1023
H -0.8226 1.8012 0.7075
F -1.3137 2.1937 3.0394
C 2.3345 -0.7500 -2.4990
Br 2.8332 1.0737 1.5286
C -0.6616 -0.1831 1.4345
H 0.0926 -0.8512 1.8520
H 0.2431 -2.3603 -1.4285
C -2.4408 -0.6908 -0.1917
H 1.3039 2.1322 -0.0781
F 0.5578 3.1315 2.5322
C 1.1867 0.0250 -0.5014
C -0.0604 1.9534 2.6251
C -0.2170 -0.2979 -1.0271
C -0.1570 -1.4993 -1.9697
C 1.1864 1.2043 0.4735
O -2.8675 -0.4958 -1.3143
H 2.9630 0.6664 -1.1999
H 2.6799 -1.6509 -1.9750
N 2.0811 0.3595 -1.5977
H 3.0891 -0.4539 -3.2239
N -3.2832 -0.9761 0.8684
S 0.8511 -1.1716 -3.4235
H 1.5292 -0.8683 0.0449
H -1.1563 -1.7352 -2.3233

Structure: NC(=O)N1C[C@@H](C(F)(F)F)[C@@H](Br)[C@@H]2NCSC[C@H]21

31
C9H13BrF3N3OS
H -3.8213 -0.5386 -2.2188
F 0.6849 -0.0053 3.8355
C -1.0501 -0.5044 -0.3266
H -0.2891 2.3217 -2.2454
C -0.6925 1.3200 -2.1025
F 0.3067 -2.0839 3.4022
Br -2.0079 0.2869 2.2744
H -2.1752 -0.9754 -2.7037
H -0.2202 0.6500 -2.8127
N 0.9785 0.9003 -0.2916
C 1.8821 0.2106 -1.0980
C -0.4489 0.8746 -0.6653
S -2.4629 1.3932 -2.4535
C -0.8406 -0.8331 1.1530
C 0.9557 -0.9951 2.9824
C -2.7667 -0.3525 -2.0321
H 2.1757 0.8423 1.4464
H -0.9291 1.6158 -0.0211
N 3.1879 0.2576 -0.6573
H -0.4751 -1.2484 -0.8901
H 0.5584 1.5041 1.6574
H 3.4921 1.0883 -0.1809
O 1.5739 -0.4101 -2.0982
C 1.1375 0.7330 1.1524
C 0.6228 -0.6558 1.5426
N -2.4512 -0.6908 -0.6658
F 2.2693 -1.2469 3.0921
H -1.1877 -1.8412 1.3570
H -3.0228 -0.1290 -0.0449
H 1.1831 -1.3917 0.9559
H 3.8326 -0.0962 -1.3429

Structure: NC(=O)N1C[C@@H](C(F)(F)F)[C@@H](Br)[C@H]2NCSC[C@@H]21

31
C9H13BrF3N3OS
O -2.2171 1.9753 -1.6519
C 0.7360 0.0408 1.7630
H 2.5104 -2.3262 -1.6710
H -0.6530 2.5222 -0.1420
H 1.6488 -0.2884 -0.8278
F 0.4406 3.7233 1.5955
C -1.0837 -2.0332 -0.9037
C -0.8001 -0.8107 -0.0297
H -2.0124 -1.9253 -1.4553
N -0.7411 0.5193 -0.6605
H -1.1942 -2.8772 -0.2210
H -0.0698 -0.0378 2.4907
C 0.7768 2.5527 2.1536
C 1.6417 -2.2924 -1.0185
H -1.6029 -0.7957 0.7236
Br 2.3482 -0.3458 2.7786
C -1.6111 0.9228 -1.6961
F -0.0658 2.3487 3.1757
F 1.9967 2.7078 2.6610
S 0.1907 -2.4365 -2.1263
C 0.7010 1.4259 1.1348
N -1.6995 0.0757 -2.7654
H 1.5497 1.5623 0.4630
C -0.6130 1.5623 0.3566
H -0.8992 -0.5024 -2.9747
H 0.4861 -1.9931 1.2167
H -1.4557 1.5257 1.0579
H 1.6637 -3.1601 -0.3603
H -2.1740 0.4910 -3.5482
N 1.6623 -1.0993 -0.2185
C 0.5398 -1.0316 0.7005

Structure: NC(=O)N1C[C@@H](C(F)(F)F)[C@H](Br)[C@@H]2NCSC[C@@H]21

22
C9H10ClNO
C 0.1863 2.0933 1.2576
H -0.5688 3.8381 -1.5508
H -0.1103 -0.0125 1.5219
C -0.8308 1.7155 -1.2992
Cl 0.5140 4.7506 0.9063
C -0.4855 -1.8884 -0.6460
H -0.8958 -2.8005 -1.0648
H -1.2345 1.5729 -2.2930
C -0.4611 2.9893 -0.8921
C -0.1814 0.8209 0.8360
N 0.4587 -2.4703 1.5070
H -0.1471 -3.2808 1.5074
C 0.7658 -2.0889 0.1592
C 0.0518 3.1652 0.3866
H 0.5646 2.2564 2.2559
C -0.6786 0.6111 -0.4546
H 1.8296 -2.8044 -1.3222
H -1.9245 -0.7402 -1.6071
H 1.3123 -2.7311 1.9847
C -1.0733 -0.7206 -0.9359
O 1.5620 -3.1111 -0.4518
H 1.3466 -1.1644 0.1949

Structure: N[C@@H](O)/C=C\c1ccc(Cl)cc1